**Heats of reaction, calculated (isolated molecules, 298.15 K, machine-learned potential, ±3 kJ/mol)**

reaction                                                                                         type                                             ΔH (kJ/mol)  ΔG (kJ/mol)
CC(C)(C)c1cnc(F)nc1 + O[N+](=O)[O-] (nitric acid) ⇌ CC(C)(C)c1cnc(F)nc1[N+](=O)[O-] + O (water)  nitration of the aromatic ring with nitric acid  -91.3        -84.8
CC(C)(C)c1cnc(F)nc1 + C (methane) ⇌ CC (ethane) + CC(C)c1cnc(F)nc1                               exchange of groups with methane                  16.9         10.1